Computed electron affinities of radicals (isolated molecules, 298.15 K, ±2 kJ/mol):

| radical | anion | electron affinity (kJ/mol) |
| --- | --- | --- |
| [CH2]C(=O)NC1CCC2CCCCNC21 | [CH2-]C(=O)NC1CCC2CCCCNC21 | 151.5 |
| CC(=O)[N]C1CCC2CCCCNC21 | CC(=O)[N-]C1CCC2CCCCNC21 | 277.8 |
| CC(=O)NC1CCC2CCCC[N]C21 | CC(=O)NC1CCC2CCCC[N-]C21 | 152.6 |